# Electron affinities of radicals (computed, gas phase, 298.15 K, machine-learned potential, ±1.8 kJ/mol)

radical,anion,electron affinity (kJ/mol)
C[C](C)C(=O)O,C[C-](C)C(=O)O,137
CC(C)C([O])=O,CC(C)C(=O)[O-],321